Conformers, calculated (gas phase, atoms numbered as in the SMILES, hydrogens last, ±0.1 kcal/mol):

C(#COc1ccccc1)Cc1ccncc1

| conformer | shape | relative energy (kcal/mol) |
| --- | --- | --- |
| 1 | C2-O3-C4-C5 -178°; C1-C10-C11-C12 -52° | 0.00 |
| 2 | C2-O3-C4-C5 179°; C1-C10-C11-C12 1° | 0.03 |
| 3 | C2-O3-C4-C5 179°; C1-C10-C11-C12 -74° | 0.76 |
| 4 | C2-O3-C4-C5 -179°; C1-C10-C11-C12 -81° | 0.91 |
| 5 | C2-O3-C4-C5 -180°; C1-C10-C11-C12 -90° | 1.04 |

C(#Cc1ccco1)CCc1ccccc1

| conformer | shape | relative energy (kcal/mol) |
| --- | --- | --- |
| 1 | C1-C8-C9-C10 63°; C8-C9-C10-C11 87° | 0.00 |
| 2 | C1-C8-C9-C10 -63°; C8-C9-C10-C11 92° | 0.04 |
| 3 | C1-C8-C9-C10 -61°; C8-C9-C10-C11 95° | 0.08 |
| 4 | C1-C8-C9-C10 180°; C8-C9-C10-C11 -89° | 0.24 |
| 5 | C1-C8-C9-C10 180°; C8-C9-C10-C11 89° | 0.31 |

C(#Cc1ccco1)Cc1ccncc1

| conformer | shape | relative energy (kcal/mol) |
| --- | --- | --- |
| 1 | C1-C8-C9-C10 96° | 0.00 |
| 2 | C1-C8-C9-C10 92° | 0.03 |
| 3 | C1-C8-C9-C10 84° | 0.06 |

C(#Cc1ccncc1)CC1CC1

| conformer | shape | relative energy (kcal/mol) |
| --- | --- | --- |
| 1 | C1-C9-C10-C11 36° | 0.00 |
| 2 | C1-C9-C10-C11 153° | 0.35 |
| 3 | C1-C9-C10-C11 -84° | 0.41 |

C=C(C)C#CCC#N

| conformer | shape | relative energy (kcal/mol) |
| --- | --- | --- |
| 1 | differs in other angles | 0.00 |
| 2 | differs in other angles | 0.11 |

C=C(C)C#CCC1CC1

| conformer | shape | relative energy (kcal/mol) |
| --- | --- | --- |
| 1 | C5-C6-C7-C8 -36° | 0.00 |
| 2 | C5-C6-C7-C8 -36° | 0.06 |
| 3 | C5-C6-C7-C8 -84° | 0.49 |
| 4 | C5-C6-C7-C8 83° | 0.50 |